Geometry (calculated, gas phase, Å, at the energy minimum)

16
C6H7N3
C 1.283 1.497 1.611
C -0.484 -0.687 -0.538
N -1.744 -0.773 -1.262
H -2.482 -0.370 -0.699
H -1.989 -1.739 -1.442
H 0.410 1.771 2.189
H -0.171 1.270 -1.285
H 2.249 1.629 2.076
H 2.056 0.738 -0.182
C -0.524 -1.391 0.769
C 1.169 1.012 0.377
C 0.567 -1.304 -1.371
H -0.955 1.220 0.299
C -0.146 0.801 -0.302
N 1.396 -1.762 -2.033
N -0.635 -1.914 1.794

Structure: C=CCC(N)(C#N)C#N

27
C9H16N2
H -0.514 -0.372 -1.504
C 1.226 0.899 -1.265
H 1.762 1.219 -0.365
H 0.565 1.850 -3.090
H 2.129 2.425 -2.514
C -0.182 0.440 -0.853
H -0.887 1.266 -0.973
H -2.432 0.287 0.585
H 1.543 -0.485 -2.887
C -0.314 -0.056 0.591
C 1.137 2.104 -2.195
C -1.755 -0.529 0.847
C -0.029 1.089 1.498
C -2.223 -2.216 2.628
H -2.382 -2.480 3.664
H 2.051 -1.124 -1.332
C 2.014 -0.221 -1.938
H -2.272 -3.011 1.896
H 0.647 2.944 -1.705
H 3.034 0.098 -2.151
H -1.938 -1.362 0.168
H 0.416 -1.550 1.764
N 0.206 1.971 2.210
C -1.990 -0.956 2.263
H -1.946 -0.179 3.019
N 0.584 -1.176 0.837
H 1.549 -0.875 0.804

Structure: C=CC[C@](N)(C#N)CC(C)C

21
C7H9F3N2
H -1.737 -0.614 -1.444
H -1.238 2.833 -1.147
H 1.307 -2.227 -0.749
H -0.109 -2.252 -1.559
C 1.087 0.252 0.288
H -2.380 3.050 0.289
H -2.393 0.650 0.669
C -1.807 2.387 -0.341
C 0.018 -0.714 -0.232
H 0.615 1.046 0.864
H -0.532 0.621 -1.803
F 1.698 -0.806 2.313
F 2.838 -1.329 0.566
H 1.574 0.692 -0.581
N 0.608 -1.643 -1.187
C -1.810 1.070 -0.143
N -1.261 -1.991 1.691
C -0.670 -1.416 0.880
C 2.170 -0.328 1.162
C -1.047 0.104 -0.993
F 3.069 0.616 1.458

Structure: C=CC[C@](N)(C#N)CC(F)(F)F

24
C8H12N2O2
H 1.001 1.316 -1.438
C 0.402 0.106 0.206
C 1.021 -0.856 1.155
H 3.231 0.716 0.610
C 1.491 0.631 -0.745
N 1.481 -1.601 1.911
N -0.190 1.246 0.895
H -4.460 -2.780 -0.435
H -1.461 -1.828 1.022
H 0.543 1.832 1.278
H 1.879 -0.215 -1.315
C -1.815 -1.151 0.241
O -2.729 -2.142 -1.760
C 2.606 1.328 -0.031
H -1.049 0.078 -1.344
H -0.770 0.948 1.668
C 2.844 2.635 -0.130
C -2.820 -1.905 -0.585
H 2.234 3.268 -0.762
H -0.208 -1.453 -1.145
H -2.351 -0.344 0.742
O -3.869 -2.303 0.161
H 3.658 3.101 0.407
C -0.670 -0.627 -0.605

Structure: C=CC[C@](N)(C#N)CCC(=O)O

23
C7H13N3
C 0.730 2.522 2.117
H -0.121 -2.382 -2.436
C 0.500 1.231 1.880
H 2.047 -1.496 -1.897
C -0.494 -0.539 -1.445
H 1.126 1.281 -0.160
H 0.158 0.595 2.689
H -2.411 1.099 -0.576
H 0.102 0.137 -2.062
C 0.100 -1.940 -1.458
H 1.072 3.184 1.332
H -1.535 1.879 0.563
H -1.484 -0.589 -1.904
N -1.889 -1.530 1.559
C -0.666 0.146 -0.080
H 1.315 -0.295 0.613
C 0.672 0.581 0.543
H 1.873 -2.881 -1.072
H -0.404 -2.558 -0.714
N 1.529 -1.934 -1.146
N -1.471 1.345 -0.295
H 0.593 2.946 3.102
C -1.340 -0.801 0.846

Structure: C=CC[C@](N)(C#N)CCN

24
C7H12N2O2S
C 0.197 0.228 0.084
C -1.190 0.745 -0.062
N 1.154 0.911 -0.761
C 0.230 -1.273 -0.223
H 1.200 1.892 -0.518
O 0.213 -3.103 -2.048
H -2.547 -1.038 -1.408
C 0.614 0.421 1.558
H -0.333 -1.847 0.514
O -0.097 -0.746 -2.777
H 0.901 0.815 -1.737
N -2.269 1.154 -0.159
C -2.093 -1.987 -1.674
H -0.367 2.341 2.029
H 1.271 -1.597 -0.206
H -0.066 -0.157 2.188
H -2.429 -2.308 -2.658
H 1.618 0.007 1.656
H 1.650 3.593 2.546
C 1.703 2.555 2.253
H 2.683 2.099 2.203
C 0.603 1.859 1.973
H -2.300 -2.758 -0.937
S -0.346 -1.802 -1.835

Structure: C=CC[C@](N)(C#N)CS(C)(=O)=O